**Computed bonds broken and formed (isolated molecules, 298.15 K, bond dissociation enthalpies in kcal/mol, machine-learned potential, ±0.6 kcal/mol)**

CS(=O)(=O)c1cccc2ccc(C#N)cc12 + F → CS(=O)(=O)c1cccc2ccc(F)cc12 + C#N; broken C-C in CS(=O)(=O)c1cccc2ccc(C#N)cc12 132.7, F-H in F 136.3; formed C-F in CS(=O)(=O)c1cccc2ccc(F)cc12 126.4, C-H in C#N 126.3; ΔH 269.0 - 252.7 = 16.3 kcal/mol